Isomers (computed, gas phase, 298.15 K)

C9H16O (±0.009 eV)

isomer: enthalpy above the lowest of these (eV)
- CC(C)[C@@H]1CCC[C@H]1C=O: 0.000
- CC(C)[C@@H]1CCC[C@@H]1C=O: 0.067

C11H12N2O2 (±0.03 eV)

- O=[N+]([O-])[C@@H]1CCC=C[C@H]1c1ccncc1: 0.000
- N/C=C(/c1ccc([N+](=O)[O-])cc1)C1CC1: 0.775
- NC[C@@H]1C=C(c2ccc([N+](=O)[O-])cc2)C1: 1.020
- CN(C)C1=C[C@@H]1c1ccc([N+](=O)[O-])cc1: 2.266
- CN(C)[C@@H]1C=C1c1ccc([N+](=O)[O-])cc1: 2.425

C15H25N3O4 (±0.04 eV)

- C[C@@H]1CC[C@@H]2CCN[C@H](NC(=O)N[C@H]3CO[C@@H](C(=O)O)C3)[C@H]21: 0.000
- C=C[C@@H]1C[C@@H](C(N)=O)N[C@@H]2[C@@H]1[C@H](NC(C)=O)[C@H](OC)C[C@H]2O: 0.684
- O=C(OC1CCCC1)N1CCCN[C@@]2([N+](=O)[O-])CCCC[C@@H]12: 2.923

C10H11ClOS (±0.01 eV)

- C=C[C@@H](CCl)S/C=C/c1ccco1: 0.000
- C=C[C@@H](CCl)S/C=C\c1ccco1: 0.001

C11H21OP (±0.01 eV)

- CP(C)[C@@H]1CC[C@H](C(C)(C)C)C1=O: 0.000
- CP(C)[C@@H]1CC[C@@H](C(C)(C)C)C1=O: 0.021

C7H11F3O2 (±0.01 eV)

- OCC[C@@H]1CC[C@@H](C(F)(F)F)O1: 0.000
- OCC[C@@H]1CC[C@H](C(F)(F)F)O1: 0.004